Conformers of C#CC/C=C/[C@H](O)C(N)=O, computed (gas phase, atoms numbered as in the SMILES, hydrogens last, ±0.1 kcal/mol)

conformer: shape, energy above the lowest (kcal/mol)
- 1: C2-C3-C4-C5 117°; C4-C5-C6-O7 -130°; C5-C6-O7-H17 -133°; C5-C6-C8-N9 -49°; C6-C8-N9-H18 178°; hydrogen bond O7-H···O10 1.97 Å, 0.00
- 2: C2-C3-C4-C5 4°; C4-C5-C6-O7 -123°; C5-C6-O7-H17 -134°; C5-C6-C8-N9 -49°; C6-C8-N9-H18 16°; hydrogen bond O7-H···O10 1.97 Å, 0.11
- 3: C2-C3-C4-C5 -3°; C4-C5-C6-O7 6°; C5-C6-O7-H17 -127°; C5-C6-C8-N9 -56°; C6-C8-N9-H18 13°; hydrogen bond O7-H···O10 1.94 Å, 0.66
- 4: C2-C3-C4-C5 -124°; C4-C5-C6-O7 -125°; C5-C6-O7-H17 -131°; C5-C6-C8-N9 -52°; C6-C8-N9-H18 12°; hydrogen bond O7-H···O10 1.96 Å, 0.97